Bond strengths (calculated, gas phase, 298.15 K, some bonds left out, machine-learned potential, ±1.9 kJ/mol):

COC1(F)CC1F

| bond | radicals formed | bond dissociation enthalpy (kJ/mol) |
| --- | --- | --- |
| C-F | CO[C]1CC1F + fluorine atom ([F]) | 500.2 |
| C-F | COC1(F)[CH]C1 + fluorine atom ([F]) | 492.4 |
| C-H | COC1(F)[CH]C1F + hydrogen atom ([H]) | 459.8 |
| C-H | COC1(F)C[C]1F + hydrogen atom ([H]) | 450.5 |
| C-O | methoxy radical (C[O]) + F[C]1CC1F | 418.9 |
| C-H | [CH2]OC1(F)CC1F + hydrogen atom ([H]) | 416.9 |

COC1(F)CCNCC1

| bond | radicals formed | bond dissociation enthalpy (kJ/mol) |
| --- | --- | --- |
| C-F | CO[C]1CCNCC1 + fluorine atom ([F]) | 501.6 |
| C-H | COC1(F)[CH]CNCC1 + hydrogen atom ([H]) | 429.7 |
| C-H | [CH2]OC1(F)CCNCC1 + hydrogen atom ([H]) | 406.9 |
| N-H | COC1(F)CC[N]CC1 + hydrogen atom ([H]) | 401.3 |
| C-O | methoxy radical (C[O]) + F[C]1CCNCC1 | 394.6 |
| C-H | COC1(F)C[CH]NCC1 + hydrogen atom ([H]) | 387.7 |
| C-O | methyl radical ([CH3]) + [O]C1(F)CCNCC1 | 342.0 |

COC1(F)CCOC1

| bond | radicals formed | bond dissociation enthalpy (kJ/mol) |
| --- | --- | --- |
| C-F | CO[C]1CCOC1 + fluorine atom ([F]) | 496.5 |
| C-H | COC1(F)[CH]COC1 + hydrogen atom ([H]) | 421.8 |
| C-H | [CH2]OC1(F)CCOC1 + hydrogen atom ([H]) | 409.7 |
| C-O | methoxy radical (C[O]) + F[C]1CCOC1 | 399.9 |
| C-H | COC1(F)C[CH]OC1 + hydrogen atom ([H]) | 396.5 |
| C-H | COC1(F)[CH]OCC1 + hydrogen atom ([H]) | 393.5 |
| C-O | methyl radical ([CH3]) + [O]C1(F)CCOC1 | 337.9 |